Computed reaction enthalpies from bond strengths (gas phase, 298.15 K, bond dissociation enthalpies in kJ/mol, from a machine-learned potential, ±1.9 kJ/mol)

CC(C#N)C(F)F + C (methane) -> CC (ethane) + N#CCC(F)F: ΔH 17.0 kJ/mol
  broken: C-C in CC(C#N)C(F)F 357.5, C-H in C (methane) 438.0
  formed: C-C in CC (ethane) 376.5, C-H in N#CCC(F)F 402.0

NC(=O)c1ncno1 + [H][H] (hydrogen) -> N (ammonia) + O=Cc1ncno1: ΔH 34.5 kJ/mol
  broken: N-C in NC(=O)c1ncno1 439.3, H-H in [H][H] (hydrogen) 435.4
  formed: N-H in N (ammonia) 448.6, C-H in O=Cc1ncno1 391.6

C#CC1CCC(O)C1 + C (methane) -> C#CC1CCC(C)C1 + O (water): ΔH -28.6 kJ/mol
  broken: C-O in C#CC1CCC(O)C1 389.6, C-H in C (methane) 438.0
  formed: C-C in C#CC1CCC(C)C1 359.8, O-H in O (water) 496.4

C=CCCC=NO + CCl (chloromethane) -> C=CCCC(C)=NO + Cl (hydrogen chloride): ΔH -53.3 kJ/mol
  broken: C-H in C=CCCC=NO 433.7, C-Cl in CCl (chloromethane) 349.7
  formed: C-C in C=CCCC(C)=NO 405.6, H-Cl in Cl (hydrogen chloride) 431.1

C#CC1C=CC=C1 + Cl (hydrogen chloride) -> ClC1C=CC=C1 + C#C (acetylene): ΔH 45.0 kJ/mol
  broken: C-C in C#CC1C=CC=C1 437.3, Cl-H in Cl (hydrogen chloride) 431.1
  formed: C-Cl in ClC1C=CC=C1 266.2, C-H in C#C (acetylene) 557.2